Calculated electron affinities of radicals (gas phase, 298.15 K, machine-learned potential, ±2 kJ/mol):

radical: anion; electron affinity (kJ/mol)
- [NH]C1CC(=O)N(C(N)=O)C1: [NH-]C1CC(=O)N(C(N)=O)C1; 154
- NC(=O)N1CC(N)[CH]C1=O: NC(=O)N1CC(N)[CH-]C1=O; 233
- NC(=O)N1CC(O)[CH]C1=O: NC(=O)N1CC(O)[CH-]C1=O; 258
- NC(=O)N1CC([O])CC1=O: NC(=O)N1CC([O-])CC1=O; 262
- NC(=O)N1CC(F)[CH]C1=O: NC(=O)N1CC(F)[CH-]C1=O; 270
- NC(=O)N1CC([N+](=O)[O-])[CH]C1=O: NC(=O)N1CC([N+](=O)[O-])[CH-]C1=O; 292
- [NH]C(=O)N1CC(N)CC1=O: [NH-]C(=O)N1CC(N)CC1=O; 296
- [NH]C(=O)N1CC(O)CC1=O: [NH-]C(=O)N1CC(O)CC1=O; 304
- [NH]C(=O)N1CC(F)CC1=O: [NH-]C(=O)N1CC(F)CC1=O; 305
- [NH]C(=O)N1CC([N+](=O)[O-])CC1=O: [NH-]C(=O)N1CC([N+](=O)[O-])CC1=O; 331